Calculated bonds broken and formed (isolated molecules, 298.15 K, bond dissociation enthalpies in kcal/mol, ±0.4 kcal/mol):

CCC(N)=S + O -> NC(=S)CO + C
Broken: C-C in CCC(N)=S 79.9, O-H in O 118.6
Formed: C-O in NC(=S)CO 86.1, C-H in C 104.7
ΔH = 198.5 - 190.8 = 7.7 kcal/mol